**Calculated bond dissociation enthalpies (gas phase, 298.15 K, ±0.4 kcal/mol)**

FC1OC1Br

bond: radicals formed | bond dissociation enthalpy (kcal/mol)
- C-F: [F] (fluorine atom) + BrC1[CH]O1 | 121.2
- C-H: F[C]1OC1Br + [H] (hydrogen atom) | 107.4
- C-H: FC1O[C]1Br + [H] (hydrogen atom) | 102.7
- C-Br: FC1[CH]O1 + [Br] (bromine atom) | 73.3

C=CCC(C=O)=NO

- C-H: [CH]=CCC(C=O)=NO + [H] (hydrogen atom) | 111.7
- C-H: C=[C]CC(C=O)=NO + [H] (hydrogen atom) | 108.7
- C-H: C=CCC([C]=O)=NO + [H] (hydrogen atom) | 93.4
- C-C: C=CC[C]=NO + [CH]=O (formyl radical) | 91.2
- C-C: [CH]=C (vinyl radical) + [CH2]C(C=O)=NO | 88.0
- C-C: [CH2]C=C (allyl radical) + O=C[C]=NO | 85.7
- O-H: C=CCC(C=O)=N[O] + [H] (hydrogen atom) | 82.8
- C-H: C=C[CH]C(C=O)=NO + [H] (hydrogen atom) | 79.9
- N-O: C=CCC(=[N])C=O + [OH] (hydroxyl radical) | 64.7